Relaxed molecules, calculated positions (bohr). Atoms in the order of the SMILES, hydrogens last

OC(O)(CCCl)Oc1ccccc1

atom x y z
O1 -0.865 -0.580 4.033
C2 -1.580 -1.503 1.699
O3 -3.623 -0.045 0.924
C4 -2.163 -4.301 1.996
C5 -2.270 -5.787 -0.442
Cl6 -4.758 -4.740 -2.512
O7 0.420 -1.375 -0.091
C8 1.370 1.009 -0.580
C9 0.516 2.322 -2.686
C10 1.546 4.672 -3.250
C11 3.413 5.700 -1.713
C12 4.263 4.365 0.385
C13 3.250 2.007 0.959
H14 -1.234 1.202 4.034
H15 -4.309 -0.790 -0.591
H16 -3.924 -4.463 3.045
H17 -0.653 -5.110 3.143
H18 -0.533 -5.602 -1.511
H19 -2.668 -7.764 -0.069
H20 -0.927 1.485 -3.862
H21 0.889 5.696 -4.889
H22 4.211 7.527 -2.153
H23 5.728 5.149 1.572
H24 3.900 0.931 2.564

CC#C[C@H](N)C[C@@H]1CO1

atom x y z
C1 1.231 -2.268 -6.220
C2 1.221 -2.080 -3.466
C3 1.203 -1.927 -1.191
C4 1.131 -1.737 1.590
N5 -1.043 -2.981 2.759
C6 1.207 1.032 2.434
C7 -0.846 2.607 1.279
C8 -2.118 4.600 2.701
O9 -3.351 2.236 2.259
H10 0.206 -0.698 -7.062
H11 3.157 -2.240 -6.947
H12 0.341 -4.017 -6.835
H13 2.826 -2.654 2.322
H14 -2.630 -1.975 2.402
H15 -1.284 -4.716 1.997
H16 3.027 1.846 1.900
H17 1.042 1.078 4.487
H18 -0.804 2.772 -0.763
H19 -1.579 4.933 4.647
H20 -2.935 6.189 1.707

CP(C)[C@H](C=O)/C=C\[S@](C)=O

atom x y z
C1 2.375 2.713 -0.584
P2 -0.504 3.633 1.099
C3 0.399 2.798 4.345
C4 -2.609 0.875 0.274
C5 -5.048 1.434 1.619
O6 -5.791 0.316 3.469
C7 -1.574 -1.644 0.958
C8 -0.493 -3.357 -0.555
S9 -0.271 -3.264 -3.896
C10 3.089 -3.764 -4.061
O11 -0.748 -0.664 -4.830
H12 3.818 4.136 -0.217
H13 3.065 0.874 0.040
H14 1.990 2.644 -2.602
H15 1.370 0.984 4.461
H16 1.654 4.266 5.057
H17 -1.272 2.754 5.547
H18 -2.885 1.093 -1.756
H19 -6.121 3.042 0.840
H20 -1.742 -2.139 2.937
H21 0.131 -5.157 0.203
H22 3.556 -5.556 -3.166
H23 3.569 -3.822 -6.056
H24 4.039 -2.195 -3.133

CO[C@H]1CC[C@@H](OC)C1

atom x y z
C1 6.296 -1.142 -0.623
O2 4.229 -0.624 -2.222
C3 2.264 0.659 -0.951
C4 0.201 1.368 -2.876
C5 -2.335 0.596 -1.678
C6 -1.710 0.242 1.125
O7 -3.379 -1.345 2.462
C8 -5.788 -0.250 2.777
C9 0.914 -0.908 1.066
H10 5.787 -2.469 0.876
H11 7.012 0.595 0.244
H12 7.771 -1.973 -1.784
H13 3.056 2.369 -0.079
H14 0.265 3.377 -3.308
H15 0.563 0.350 -4.624
H16 -2.970 -1.224 -2.407
H17 -3.825 1.974 -2.013
H18 -1.645 2.097 2.063
H19 -6.891 -1.533 3.939
H20 -5.650 1.581 3.730
H21 -6.749 0.015 0.969
H22 1.833 -0.897 2.906
H23 0.754 -2.859 0.409